# Computed electron affinities of radicals (isolated molecules, 298.15 K, machine-learned potential, ±0.6 kcal/mol)

radical: anion; electron affinity (kcal/mol)
COC(=O)[CH]CCc1ccccc1: COC(=O)[CH-]CCc1ccccc1; 40.1